**Enthalpies of isomers of C6H11NO5, calculated (isolated molecules, 298.15 K, ±0.02 eV)**

isomer	enthalpy above the lowest of these (eV)
CC(=O)OC[C@@](N)(O)CC(=O)O	0.000
COC(=O)C[C@@](N)(O)C(=O)OC	0.643